Acidities (calculated, gas phase, 298.15 K, from a machine-learned potential, ±2 kJ/mol)

NCCC(N)CCN

ion formed: atom | deprotonation enthalpy (kJ/mol)
- [NH-]C(CCN)CCN: N | 1611.6
- [NH-]CCC(N)CCN: N | 1623.2

CP(C)CC(=O)OC(=O)CN

- CP(C)[CH-]C(=O)OC(=O)CN: C | 1431.6
- CP(C)CC(=O)OC(=O)[CH-]N: C | 1476.8
- CP(C)CC(=O)OC(=O)C[NH-]: N | 1604.0

O=C(O)CC(=O)SCc1ccco1

- O=C(O)[CH-]C(=O)SCc1ccco1: C | 1370.0
- O=C([O-])CC(=O)SCc1ccco1: O | 1396.1

CC(NS(=O)(=O)CS(=O)(=O)c1cccnn1)c1ccccc1

- CC(NS(=O)(=O)[CH-]S(=O)(=O)c1cccnn1)c1ccccc1: C | 1383.0
- CC([N-]S(=O)(=O)CS(=O)(=O)c1cccnn1)c1ccccc1: N | 1390.3